# Geometry, computed (isolated molecules, Å, at the energy minimum)

37
C14H18N4O
H -2.3422 -0.5615 0.2057
C -0.9405 0.9598 0.7582
C 0.9656 -1.3302 0.3732
C 1.4516 -2.2256 -2.3671
C -0.0483 0.8184 -0.4499
C 1.0953 -0.7723 -2.0663
H 0.3534 -1.2729 1.2752
H -0.8340 2.6460 -1.2979
H -2.5691 1.2480 -1.5115
H -3.8138 -0.1929 2.1429
C -0.6624 1.6128 -1.6129
N -1.3661 2.9447 3.8568
H 1.8895 -0.7782 0.5837
H 0.0362 1.6361 -2.4453
N 0.5702 3.6760 2.8069
H 0.3888 -3.3522 -0.0702
C 0.2526 -0.6484 -0.7967
H 0.9129 1.2941 -0.2351
H 2.3783 -3.9311 -1.4206
C -2.0796 0.2052 0.9203
C 2.1603 -2.8872 -1.1924
H 0.5318 -2.7766 -2.5859
H 2.0691 -2.2755 -3.2648
O -1.8529 1.0328 -2.1123
C -0.6955 1.9240 1.7757
C -1.5858 2.0381 2.8506
H 1.8327 -3.2260 0.9191
H 3.1205 -2.3906 -1.0224
H 0.5603 -0.3523 -2.9181
H 1.1538 2.8419 1.0617
N -2.7039 1.2899 2.9910
N -0.3411 3.7160 3.8308
C 0.3961 2.8201 1.8341
H 2.0162 -0.1903 -1.9408
H -0.6926 -1.1673 -0.9835
C -2.9200 0.4104 2.0391
C 1.3128 -2.7828 0.0688

Structure: OC[C@@H](c1ccnc2nnncc12)C1CCCCC1

19
C6H10O3
H -3.0514 1.2548 0.9736
C -1.9758 1.1554 0.9576
H 0.5096 -1.5835 -1.8554
C 0.9179 -1.4861 0.1931
O 0.7347 -2.6792 2.1361
H -1.5050 0.6998 1.8193
H 0.2437 0.8187 -2.2428
O 0.0517 -2.1357 0.9927
O 2.0902 -1.3892 0.4668
H 1.6468 -2.3705 1.9497
C 0.2311 -0.9375 -1.0220
C -1.2544 1.5788 -0.0791
H 0.6440 1.1298 0.7755
H -1.7617 2.0240 -0.9294
H 1.7541 0.5253 -1.3922
H -0.8462 -1.0075 -0.8846
H 0.6661 2.4427 -0.3864
C 0.6698 0.4991 -1.2907
C 0.2346 1.4610 -0.1818

Structure: C=CCCCC(=O)OO

35
C16H12Cl2N2O2S
O 2.3010 2.2087 -0.4920
H -3.4674 -4.0305 -0.3712
C -2.1641 -2.5603 0.4919
H -4.2801 -2.7783 0.5742
C -1.8079 2.2512 0.4201
H -2.0561 -1.9556 1.3908
H -3.3960 -4.0695 1.3956
H -2.1406 -1.8966 -0.3704
C -3.4004 -3.4176 0.5249
H -0.1186 0.2973 0.1540
C 0.1474 -2.8735 0.2826
Cl -0.5869 5.9796 -1.7231
H 5.5876 -1.1852 -0.3128
C -2.6905 3.3170 0.3465
O -1.0316 -3.4531 0.4183
C -0.5333 2.3073 -0.1589
Cl -2.3128 0.8200 1.2558
H 0.8037 3.5622 -1.2754
C 4.5138 -1.2547 -0.2193
C -0.1696 3.4833 -0.8246
C 3.7409 -0.0976 -0.2716
N 0.3704 -1.6055 0.1653
N 0.3028 1.1910 -0.0812
C 3.9156 -2.4960 -0.0556
S 1.5257 -3.9388 0.2572
C -2.3229 4.4819 -0.3101
H -2.9956 5.3230 -0.3720
C -1.0631 4.5406 -0.8879
H -3.6615 3.2280 0.8101
C 1.7365 -1.3779 0.0256
C 1.6597 1.1993 -0.2597
C 2.3530 -0.1290 -0.1530
C 2.5332 -2.5377 0.0611
H 4.2026 0.8682 -0.4130
H 4.5052 -3.4008 -0.0223

Structure: CCOc1nc2c(C(=O)Nc3cc(Cl)ccc3Cl)cccc2s1